# Bond dissociation enthalpies of CC(C)Cc1ccccc1, calculated (isolated molecules, 298.15 K, from a machine-learned potential, ±0.5 kcal/mol)

bond	radicals formed	bond dissociation enthalpy (kcal/mol)
C-H	CC(C)Cc1cc[c]cc1 + [H] (hydrogen atom)	112.9
C-H	CC(C)Cc1c[c]ccc1 + [H] (hydrogen atom)	112.4
C-H	CC(C)Cc1[c]cccc1 + [H] (hydrogen atom)	112.4
C-C	[CH2]C(C)C + [c]1ccccc1 (phenyl radical)	103.2
C-H	[CH2]C(C)Cc1ccccc1 + [H] (hydrogen atom)	101.8
C-H	C[C](C)Cc1ccccc1 + [H] (hydrogen atom)	96.9
C-C	[CH3] (methyl radical) + C[CH]Cc1ccccc1	89.1
C-H	CC(C)[CH]c1ccccc1 + [H] (hydrogen atom)	88.7
C-C	C[CH]C (isopropyl radical) + [CH2]c1ccccc1 (benzyl radical)	76.2